# Proton affinities of CC(=O)C1CC(C)CN1 (computed, gas phase, 298.15 K, ±2 kJ/mol)

ion formed: atom | proton affinity (kJ/mol)
CC(=O)C1CC(C)C[NH2+]1: N | 966.2